## Conformers (computed, gas phase, atoms numbered as in the SMILES, hydrogens last, ±0.1 kcal/mol)

### C#CCCC(=O)/N=C\CC

conformer: shape, energy above the lowest (kcal/mol)
- 1: C2-C3-C4-C5 70°; C3-C4-C5-O6 30°; C4-C5-N7-C8 116°; N7-C8-C9-C10 101°, 0.00
- 2: C2-C3-C4-C5 -70°; C3-C4-C5-O6 -35°; C4-C5-N7-C8 -112°; N7-C8-C9-C10 120°, 0.12
- 3: C2-C3-C4-C5 180°; C3-C4-C5-O6 0°; C4-C5-N7-C8 -112°; N7-C8-C9-C10 -102°, 0.21
- 4: C2-C3-C4-C5 62°; C3-C4-C5-O6 -148°; C4-C5-N7-C8 -125°; N7-C8-C9-C10 -108°, 0.28
- 5: C2-C3-C4-C5 -63°; C3-C4-C5-O6 144°; C4-C5-N7-C8 125°; N7-C8-C9-C10 -135°, 0.33

### C#CCCC(=O)/N=C/CF

- 1: C2-C3-C4-C5 -179°; C3-C4-C5-O6 5°; C4-C5-N7-C8 132°; N7-C8-C9-F10 146°, 0.00
- 2: C2-C3-C4-C5 57°; C3-C4-C5-O6 -140°; C4-C5-N7-C8 -128°; N7-C8-C9-F10 -152°, 0.19
- 3: C2-C3-C4-C5 -69°; C3-C4-C5-O6 -27°; C4-C5-N7-C8 -131°; N7-C8-C9-F10 -149°, 0.33
- 4: C2-C3-C4-C5 -61°; C3-C4-C5-O6 120°; C4-C5-N7-C8 -136°; N7-C8-C9-F10 -145°, 1.61

### C#CCCC(=O)/N=C\CF

- 1: C2-C3-C4-C5 58°; C3-C4-C5-O6 -141°; C4-C5-N7-C8 -133°; N7-C8-C9-F10 157°, 0.00
- 2: C2-C3-C4-C5 179°; C3-C4-C5-O6 -6°; C4-C5-N7-C8 -132°; N7-C8-C9-F10 155°, 0.62
- 3: C2-C3-C4-C5 178°; C3-C4-C5-O6 3°; C4-C5-N7-C8 128°; N7-C8-C9-F10 -156°, 0.63

### C#CCCC(=O)/N=C/P(C)C

- 1: C2-C3-C4-C5 180°; C3-C4-C5-O6 -4°; C4-C5-N7-C8 -139°; N7-C8-P9-C10 131°, 0.00
- 2: C2-C3-C4-C5 58°; C3-C4-C5-O6 -136°; C4-C5-N7-C8 -129°; N7-C8-P9-C10 131°, 0.33
- 3: C2-C3-C4-C5 71°; C3-C4-C5-O6 22°; C4-C5-N7-C8 136°; N7-C8-P9-C10 -27°, 0.44
- 4: C2-C3-C4-C5 -179°; C3-C4-C5-O6 -100°; C4-C5-N7-C8 142°; N7-C8-P9-C10 -28°, 1.23